Electron affinities of radicals, calculated (gas phase, 298.15 K, machine-learned potential, ±3 kJ/mol):

radical: anion, electron affinity (kJ/mol)
- [CH2]C(=O)c1ccc2ccc(OC)cc2n1: [CH2-]C(=O)c1ccc2ccc(OC)cc2n1, 201.5